Proton affinities, computed (isolated molecules, 298.15 K, machine-learned potential, ±0.02 eV)

C#Cc1ccc(C(=O)OO)o1

ion formed: atom, proton affinity (eV)
C#Cc1ccc(C(=[OH+])OO)o1: O, 8.510

C#Cc1ccc(C(C)=O)o1

C#Cc1ccc(C(C)=[OH+])o1: O, 9.055

C#Cc1ccc(C=O)o1

C#Cc1ccc(C=[OH+])o1: O, 8.834